## Electron affinities of radicals (calculated, isolated molecules, 298.15 K, from a machine-learned potential, ±0.5 kcal/mol)

{"radical": "O=C[C]1C=C1", "anion": "O=C[C-]1C=C1", "electron_affinity_kcal_per_mol": 17.9}
{"radical": "[NH]CN=CF", "anion": "[NH-]CN=CF", "electron_affinity_kcal_per_mol": 33.4}
{"radical": "NC(=O)[C]1SCCC1O", "anion": "NC(=O)[C-]1SCCC1O", "electron_affinity_kcal_per_mol": 39.1}
{"radical": "[O]N=CC1CCSC1", "anion": "[O-]N=CC1CCSC1", "electron_affinity_kcal_per_mol": 40.3}
{"radical": "CCC1CCC(C[O])C1", "anion": "CCC1CCC(C[O-])C1", "electron_affinity_kcal_per_mol": 45.4}
{"radical": "CC(CCO)O[O]", "anion": "CC(CCO)O[O-]", "electron_affinity_kcal_per_mol": 47.4}
{"radical": "NCc1ccccc1[O]", "anion": "NCc1ccccc1[O-]", "electron_affinity_kcal_per_mol": 56.6}
{"radical": "NC(=O)C1SCCC1[O]", "anion": "NC(=O)C1SCCC1[O-]", "electron_affinity_kcal_per_mol": 71.6}
{"radical": "[C]#CC1CCCC(C)O1", "anion": "[C-]#CC1CCCC(C)O1", "electron_affinity_kcal_per_mol": 72.7}
{"radical": "O=C[CH]C(=O)OCCl", "anion": "O=C[CH-]C(=O)OCCl", "electron_affinity_kcal_per_mol": 77.3}
{"radical": "[NH]C(=O)C1SCCC1O", "anion": "[NH-]C(=O)C1SCCC1O", "electron_affinity_kcal_per_mol": 80.6}